## Calculated conformers (isolated molecules, atoms numbered as in the SMILES, hydrogens last, ±0.1 kcal/mol)

### CO[C@@H]1O[C@@H]1S(C)(=O)=O

conformer  shape                                ΔE (kcal/mol)
1          C1-O2-C3-O4 -82°; O4-C5-S6-C7 -31°   0.00
2          C1-O2-C3-O4 167°; O4-C5-S6-C7 -11°   0.09
3          C1-O2-C3-O4 -70°; O4-C5-S6-C7 -127°  1.42
4          C1-O2-C3-O4 -78°; O4-C5-S6-C7 80°    2.12

### CO[C@@H]1O[C@@H]1[S@@](C)=O

conformer  shape                                ΔE (kcal/mol)
1          C1-O2-C3-O4 -82°; O4-C5-S6-C7 67°    0.00
2          C1-O2-C3-O4 158°; O4-C5-S6-C7 73°    1.06
3          C1-O2-C3-O4 -69°; O4-C5-S6-C7 -139°  3.72

### CO[C@@H]1O[C@@H]1[S@](C)=O

conformer  shape                                ΔE (kcal/mol)
1          C1-O2-C3-O4 -78°; O4-C5-S6-C7 -144°  0.00
2          C1-O2-C3-O4 167°; O4-C5-S6-C7 -9°    2.24

### CO[C@@H]1O[C@H]1[S@](C)=O

conformer  shape                               ΔE (kcal/mol)
1          C1-O2-C3-O4 -82°; O4-C5-S6-C7 -69°  0.00
2          C1-O2-C3-O4 164°; O4-C5-S6-C7 -71°  1.72